# Vibrations, calculated (gas phase, harmonic)

## O=C(O)C/C=C(/O)CCCO, C7H12O4

Vibrational wavenumbers, cm⁻¹: 31, 42, 65, 103, 134, 186, 207, 282, 309, 317, 320, 434, 463, 501, 510, 590, 624, 651, 670, 752, 778, 823, 838, 883, 907, 940, 976, 1045, 1062, 1085, 1107, 1156, 1172, 1196, 1241, 1282, 1304, 1312, 1315, 1354, 1385, 1391, 1393, 1428, 1444, 1479, 1495, 1503, 1524, 1746, 1806, 3028, 3048, 3052, 3080, 3093, 3114, 3118, 3140, 3190, 3681, 3770, 3840
Zero-point energy: 507 kJ/mol
Entropy at 298.15 K (vibrations below 60 cm^-1 counted as 60): 450.5 J/(mol K)
Rotational constants (GHz): 1.843, 0.626, 0.546

## O=C(O)C/C=C(\O)Cc1ccco1, C9H10O4

Vibrational wavenumbers, cm⁻¹: 20, 32, 54, 61, 116, 159, 216, 268, 301, 315, 391, 429, 548, 583, 610, 632, 642, 668, 680, 741, 748, 783, 797, 819, 859, 876, 899, 916, 920, 956, 994, 1029, 1068, 1105, 1161, 1172, 1192, 1210, 1244, 1256, 1287, 1314, 1345, 1375, 1416, 1427, 1449, 1462, 1486, 1550, 1645, 1723, 1782, 3052, 3061, 3116, 3145, 3215, 3258, 3269, 3292, 3607, 3759
Zero-point energy: 476 kJ/mol
Entropy at 298.15 K (vibrations below 60 cm^-1 counted as 60): 462.0 J/(mol K)
Rotational constants (GHz): 1.514, 0.422, 0.391